Bonds broken and formed, computed (isolated molecules, 298.15 K, bond dissociation enthalpies in kJ/mol, from a machine-learned potential, ±2 kJ/mol)

CC1CC(C(C)(C)C)OC1=O + Cl → CCl + CC(C)(C)C1CCC(=O)O1: ΔH 40.7 kJ/mol
  broken: C-C in CC1CC(C(C)(C)C)OC1=O 356.9, Cl-H in Cl 431.1
  formed: C-Cl in CCl 349.7, C-H in CC(C)(C)C1CCC(=O)O1 397.6